Conformers, calculated (isolated molecules, atoms numbered as in the SMILES, hydrogens last, ±0.4 kJ/mol)

**C(/C=C\c1cccs1)=C/C=C/Oc1ccccc1**

| conformer | shape | ΔE (kJ/mol) |
| --- | --- | --- |
| 1 | C9-C1-C2-C3 -174°; C2-C3-C4-C5 -173°; C1-C9-C10-C11 -179°; C10-C11-O12-C13 155°; C11-O12-C13-C14 151° | 0.0 |
| 2 | C9-C1-C2-C3 -170°; C2-C3-C4-C5 32°; C1-C9-C10-C11 -179°; C10-C11-O12-C13 -154°; C11-O12-C13-C14 30° | 2.1 |
| 3 | C9-C1-C2-C3 -170°; C2-C3-C4-C5 32°; C1-C9-C10-C11 180°; C10-C11-O12-C13 152°; C11-O12-C13-C14 153° | 2.1 |
| 4 | C9-C1-C2-C3 172°; C2-C3-C4-C5 -31°; C1-C9-C10-C11 178°; C10-C11-O12-C13 1°; C11-O12-C13-C14 88° | 3.5 |
| 5 | C9-C1-C2-C3 53°; C2-C3-C4-C5 9°; C1-C9-C10-C11 -176°; C10-C11-O12-C13 -3°; C11-O12-C13-C14 -77° | 5.8 |

**C(=C/C=C\c1cccs1)/C=C\Oc1ccccc1**

| conformer | shape | ΔE (kJ/mol) |
| --- | --- | --- |
| 1 | C1-C2-C3-C4 170°; C3-C4-C5-C6 -32°; C2-C1-C10-C11 177°; C10-C11-O12-C13 154°; C11-O12-C13-C14 -30° | 0.0 |
| 2 | C1-C2-C3-C4 -170°; C3-C4-C5-C6 32°; C2-C1-C10-C11 -178°; C10-C11-O12-C13 -152°; C11-O12-C13-C14 -153° | 0.0 |
| 3 | C1-C2-C3-C4 -172°; C3-C4-C5-C6 32°; C2-C1-C10-C11 -177°; C10-C11-O12-C13 -156°; C11-O12-C13-C14 29° | 0.1 |
| 4 | C1-C2-C3-C4 -170°; C3-C4-C5-C6 31°; C2-C1-C10-C11 179°; C10-C11-O12-C13 154°; C11-O12-C13-C14 151° | 0.2 |

**C(/C=C\c1cccs1)=C/C=C/c1ccccc1**

| conformer | shape | ΔE (kJ/mol) |
| --- | --- | --- |
| 1 | C9-C1-C2-C3 173°; C2-C3-C4-C5 170°; C1-C9-C10-C11 179°; C10-C11-C12-C13 -3° | 0.0 |
| 2 | C9-C1-C2-C3 -170°; C2-C3-C4-C5 32°; C1-C9-C10-C11 180°; C10-C11-C12-C13 -5° | 1.8 |
| 3 | C9-C1-C2-C3 -47°; C2-C3-C4-C5 -18°; C1-C9-C10-C11 170°; C10-C11-C12-C13 19° | 8.8 |

**C(=C/C=C/c1cccs1)/C=C/c1ccccc1**

| conformer | shape | ΔE (kJ/mol) |
| --- | --- | --- |
| 1 | C1-C2-C3-C4 180°; C3-C4-C5-C6 -180°; C2-C1-C10-C11 180°; C10-C11-C12-C13 0° | 0.0 |
| 2 | C1-C2-C3-C4 -179°; C3-C4-C5-C6 0°; C2-C1-C10-C11 180°; C10-C11-C12-C13 -174° | 4.9 |
| 3 | C1-C2-C3-C4 -175°; C3-C4-C5-C6 -180°; C2-C1-C10-C11 38°; C10-C11-C12-C13 14° | 13.5 |
| 4 | C1-C2-C3-C4 -171°; C3-C4-C5-C6 -176°; C2-C1-C10-C11 36°; C10-C11-C12-C13 -178° | 13.8 |

**C(/C=C\c1ccco1)=C/C=C/c1cccs1**

| conformer | shape | ΔE (kJ/mol) |
| --- | --- | --- |
| 1 | C9-C1-C2-C3 -180°; C2-C3-C4-C5 180°; C1-C9-C10-C11 180°; C10-C11-C12-C13 -179° | 0.0 |
| 2 | C9-C1-C2-C3 180°; C2-C3-C4-C5 180°; C1-C9-C10-C11 -180°; C10-C11-C12-C13 0° | 4.8 |
| 3 | C9-C1-C2-C3 171°; C2-C3-C4-C5 -23°; C1-C9-C10-C11 179°; C10-C11-C12-C13 -4° | 8.2 |
| 4 | C9-C1-C2-C3 52°; C2-C3-C4-C5 8°; C1-C9-C10-C11 -175°; C10-C11-C12-C13 176° | 13.4 |
| 5 | C9-C1-C2-C3 -172°; C2-C3-C4-C5 -176°; C1-C9-C10-C11 37°; C10-C11-C12-C13 -175° | 14.2 |

**C(/C=C\c1cccs1)=C/C=C/c1ccco1**

| conformer | shape | ΔE (kJ/mol) |
| --- | --- | --- |
| 1 | C9-C1-C2-C3 172°; C2-C3-C4-C5 -32°; C1-C9-C10-C11 179°; C10-C11-C12-C13 180° | 0.0 |
| 2 | C9-C1-C2-C3 -174°; C2-C3-C4-C5 -172°; C1-C9-C10-C11 -179°; C10-C11-C12-C13 0° | 3.3 |
| 3 | C9-C1-C2-C3 -171°; C2-C3-C4-C5 32°; C1-C9-C10-C11 -179°; C10-C11-C12-C13 2° | 5.2 |
| 4 | C9-C1-C2-C3 48°; C2-C3-C4-C5 21°; C1-C9-C10-C11 -172°; C10-C11-C12-C13 -180° | 12.1 |